Computed tautomers (isolated molecules, 298.15 K, machine-learned potential, ±0.4 kcal/mol)

tautomer A,tautomer B,ΔH (A to B) (kcal/mol),ΔG (A to B) (kcal/mol)
CC(C)(N)C[N+](=O)[O-],CC(C)(N)C=[N+]([O-])O,11.9,11.9